# Calculated effects of one substituent (gas phase, 298.15 K, machine-learned potential, ±0.5 kcal/mol)

## Bond dissociation enthalpy

| substituent | molecule | product | bond dissociation enthalpy (kcal/mol) |
| --- | --- | --- | --- |
| dimethylamino | CN(C)COC(=O)C(N)CN | CN(C)CO[C]=O + N[CH]CN | 83.4 |
| methoxy | COCOC(=O)C(N)CN | COCO[C]=O + N[CH]CN | 84.0 |
| amino | NCOC(=O)C(N)CN | NCO[C]=O + N[CH]CN | 84.0 |
| acetamido | CC(=O)NCOC(=O)C(N)CN | CC(=O)NCO[C]=O + N[CH]CN | 84.6 |
| ethyl | CCCOC(=O)C(N)CN | CCCO[C]=O + N[CH]CN | 85.1 |
| methyl | CCOC(=O)C(N)CN | CCO[C]=O + N[CH]CN | 85.3 |
| cyclopropyl | NCC(N)C(=O)OCC1CC1 | N[CH]CN + O=[C]OCC1CC1 | 85.3 |
| phenyl | NCC(N)C(=O)OCc1ccccc1 | N[CH]CN + O=[C]OCc1ccccc1 | 85.4 |
| vinyl | C=CCOC(=O)C(N)CN | C=CCO[C]=O + N[CH]CN | 85.5 |
| hydroxymethyl | NCC(N)C(=O)OCCO | N[CH]CN + O=[C]OCCO | 85.6 |
| fluoro | NCC(N)C(=O)OCF | N[CH]CN + O=[C]OCF | 85.6 |
| acetoxy | CC(=O)OCOC(=O)C(N)CN | CC(=O)OCO[C]=O + N[CH]CN | 85.8 |
| bromo | NCC(N)C(=O)OCBr | N[CH]CN + O=[C]OCBr | 86.2 |
| benzyl | NCC(N)C(=O)OCCc1ccccc1 | N[CH]CN + O=[C]OCCc1ccccc1 | 86.3 |
| chloro | NCC(N)C(=O)OCCl | N[CH]CN + O=[C]OCCl | 86.5 |
| carboxy | NCC(N)C(=O)OCC(=O)O | N[CH]CN + O=[C]OCC(=O)O | 87.3 |
| acetyl | CC(=O)COC(=O)C(N)CN | CC(=O)CO[C]=O + N[CH]CN | 87.3 |
| methoxycarbonyl | COC(=O)COC(=O)C(N)CN | COC(=O)CO[C]=O + N[CH]CN | 87.8 |
| cyano | N#CCOC(=O)C(N)CN | N#CCO[C]=O + N[CH]CN | 87.9 |
| nitro | NCC(N)C(=O)OC[N+](=O)[O-] | N[CH]CN + O=[C]OC[N+](=O)[O-] | 89.1 |

| substituent | molecule | product | bond dissociation enthalpy (kcal/mol) |
| --- | --- | --- | --- |
| carbamoyl | CCC(O)C(=O)OCC(N)=O | CCC([O])C(=O)OCC(N)=O + [H] | 108.8 |
| cyano | CCC(O)C(=O)OCC#N | CCC([O])C(=O)OCC#N + [H] | 109.4 |
| nitro | CCC(O)C(=O)OC[N+](=O)[O-] | CCC([O])C(=O)OC[N+](=O)[O-] + [H] | 109.6 |
| carboxy | CCC(O)C(=O)OCC(=O)O | CCC([O])C(=O)OCC(=O)O + [H] | 109.7 |
| formyl | CCC(O)C(=O)OCC=O | CCC([O])C(=O)OCC=O + [H] | 109.9 |
| bromo | CCC(O)C(=O)OCBr | CCC([O])C(=O)OCBr + [H] | 109.9 |
| trifluoromethyl | CCC(O)C(=O)OCC(F)(F)F | CCC([O])C(=O)OCC(F)(F)F + [H] | 109.9 |
| fluoro | CCC(O)C(=O)OCF | CCC([O])C(=O)OCF + [H] | 110.0 |
| phenyl | CCC(O)C(=O)OCc1ccccc1 | CCC([O])C(=O)OCc1ccccc1 + [H] | 110.1 |
| vinyl | C=CCOC(=O)C(O)CC | C=CCOC(=O)C([O])CC + [H] | 110.2 |
| tert-butyl | CCC(O)C(=O)OCC(C)(C)C | CCC([O])C(=O)OCC(C)(C)C + [H] | 110.2 |
| acetoxy | CCC(O)C(=O)OCOC(C)=O | CCC([O])C(=O)OCOC(C)=O + [H] | 110.3 |
| methyl | CCOC(=O)C(O)CC | CCOC(=O)C([O])CC + [H] | 110.3 |
| chloro | CCC(O)C(=O)OCCl | CCC([O])C(=O)OCCl + [H] | 110.4 |
| ethynyl | C#CCOC(=O)C(O)CC | C#CCOC(=O)C([O])CC + [H] | 110.4 |
| ethyl | CCCOC(=O)C(O)CC | CCCOC(=O)C([O])CC + [H] | 110.4 |
| mercapto | CCC(O)C(=O)OCS | CCC([O])C(=O)OCS + [H] | 110.4 |
| cyclopropyl | CCC(O)C(=O)OCC1CC1 | CCC([O])C(=O)OCC1CC1 + [H] | 110.5 |
| isopropyl | CCC(O)C(=O)OCC(C)C | CCC([O])C(=O)OCC(C)C + [H] | 110.6 |
| benzyl | CCC(O)C(=O)OCCc1ccccc1 | CCC([O])C(=O)OCCc1ccccc1 + [H] | 110.8 |

## Proton affinity

| substituent | molecule | product | proton affinity (kcal/mol) |
| --- | --- | --- | --- |
| cyano | COCC(=O)CC#N | COCC(=[OH+])CC#N | 190.1 |
| nitro | COCC(=O)C[N+](=O)[O-] | COCC(=[OH+])C[N+](=O)[O-] | 191.2 |
| trifluoromethyl | COCC(=O)CC(F)(F)F | COCC(=[OH+])CC(F)(F)F | 194.3 |
| chloro | COCC(=O)CCl | COCC(=[OH+])CCl | 195.3 |
| fluoro | COCC(=O)CF | COCC(=[OH+])CF | 195.9 |
| methylsulfonyl | COCC(=O)CS(C)(=O)=O | COCC(=[OH+])CS(C)(=O)=O | 197.1 |
| bromo | COCC(=O)CBr | COCC(=[OH+])CBr | 197.3 |
| hydroxy | COCC(=O)CO | COCC(=[OH+])CO | 198.8 |
| ethynyl | C#CCC(=O)COC | C#CCC(=[OH+])COC | 201.3 |
| formyl | COCC(=O)CC=O | COCC(=[OH+])CC=O | 202.0 |
| H | COCC(C)=O | COCC(C)=[OH+] | 202.6 |
| methyl | CCC(=O)COC | CCC(=[OH+])COC | 204.4 |
| vinyl | C=CCC(=O)COC | C=CCC(=[OH+])COC | 204.4 |
| carboxy | COCC(=O)CC(=O)O | COCC(=[OH+])CC(=O)O | 204.5 |
| methoxy | COCC(=O)COC | COCC(=[OH+])COC | 204.8 |
| ethyl | CCCC(=O)COC | CCCC(=[OH+])COC | 205.6 |
| cyclopropyl | COCC(=O)CC1CC1 | COCC(=[OH+])CC1CC1 | 206.9 |
| phenyl | COCC(=O)Cc1ccccc1 | COCC(=[OH+])Cc1ccccc1 | 206.9 |
| tert-butyl | COCC(=O)CC(C)(C)C | COCC(=[OH+])CC(C)(C)C | 208.3 |
| benzyl | COCC(=O)CCc1ccccc1 | COCC(=[OH+])CCc1ccccc1 | 209.1 |